Computed bonds broken and formed (isolated molecules, 298.15 K, bond dissociation enthalpies in kJ/mol, from a machine-learned potential, ±2 kJ/mol)

COCNC(=O)OCC(F)(F)F + ammonia (N) -> CON + CNC(=O)OCC(F)(F)F
Broken: O-C in COCNC(=O)OCC(F)(F)F 350.0, N-H in ammonia (N) 448.6
Formed: O-N in CON 231.3, C-H in CNC(=O)OCC(F)(F)F 395.9
ΔH = 798.6 - 627.2 = 171.4 kJ/mol